Calculated forces (±0.009 eV/Å), one bond to hydrogen stretched or pressed. Atoms in the order of the SMILES, hydrogens last

molecule                  bond     relaxed length (Å)  length (Å)  force on H, away from its neighbour (eV/Å)  energy above the relaxed shape (eV)
NC(=O)/C=C(\[SiH3])C1CC1  C8–H17   1.078               0.950       6.678                                       0.380
CP(C)/C=C/Cc1ccccc1       C5–H20   1.086               1.411       -4.571                                      1.007
CC(=O)O/C=C\C=C/P(C)C     C11–H23  1.089               1.307       -3.983                                      0.530
CC(=O)/C=C\CCO            C5–H13   1.085               0.954       6.543                                       0.374
COP(=O)(OC)OCCC(C)=O      C11–H23  1.085               0.954       6.529                                       0.374
CO/C=C/C=C/B(O)O          C5–H15   1.087               0.999       3.815                                       0.152